# Computed conformers (gas phase, atoms numbered as in the SMILES, hydrogens last, ±0.4 kJ/mol)

## OCOCB(O)O

conformer	shape	energy above the lowest (kJ/mol)
1	H8-O1-C2-O3 -67°; O1-C2-O3-C4 -68°; C2-O3-C4-B5 179°; O3-C4-B5-O6 180°; C4-B5-O6-H13 -180°; hydrogen bond O7-H···O3 2.16 Å	0.00
2	H8-O1-C2-O3 -65°; O1-C2-O3-C4 178°; C2-O3-C4-B5 178°; O3-C4-B5-O6 -3°; C4-B5-O6-H13 0°; hydrogen bond O6-H···O3 2.16 Å	8.84
3	H8-O1-C2-O3 -66°; O1-C2-O3-C4 -67°; C2-O3-C4-B5 -180°; O3-C4-B5-O6 -179°; C4-B5-O6-H13 1°; hydrogen bond O7-H···O3 2.16 Å	9.92

14
OCOCB(O)O conformer 1, 0.00 kJ/mol
O 1.2182 -0.9759 2.0843
C 0.6643 0.2846 1.8296
O -0.2265 0.2831 0.7533
C 0.4072 0.0393 -0.5076
B -0.7123 0.0525 -1.6202
O -0.3558 -0.1477 -2.9153
O -2.0125 0.2609 -1.2882
H 0.5139 -1.5527 2.3875
H 1.5123 0.9395 1.6232
H 0.0947 0.6530 2.6822
H 0.9354 -0.9168 -0.4880
H 1.1588 0.8138 -0.6993
H -1.1124 -0.1189 -3.5043
H -2.0853 0.3853 -0.3371

14
OCOCB(O)O conformer 2, 8.84 kJ/mol
O 0.4202 0.0715 -2.9366
C -0.4486 0.1744 -1.8635
O 0.2575 -0.0577 -0.6684
C -0.5723 0.0813 0.4816
B 0.3052 -0.2541 1.7521
O 1.5903 -0.6645 1.6108
O -0.2504 -0.1298 2.9851
H 1.0636 0.7798 -2.8674
H -1.2164 -0.5890 -2.0042
H -0.9207 1.1636 -1.8079
H -1.4291 -0.6009 0.4191
H -0.9832 1.0961 0.5407
H 1.8197 -0.7008 0.6769
H 0.3640 -0.3698 3.6816

14
OCOCB(O)O conformer 3, 9.92 kJ/mol
O 2.1056 1.3997 0.0630
C 1.8841 0.0743 -0.3296
O 0.5453 -0.1887 -0.6334
C -0.3216 -0.1090 0.5002
B -1.7979 -0.4296 0.0178
O -2.8658 -0.4119 0.8615
O -2.0369 -0.7407 -1.2758
H 1.9282 1.9651 -0.6922
H 2.2143 -0.5379 0.5111
H 2.4428 -0.1782 -1.2299
H -0.2532 0.8836 0.9548
H 0.0059 -0.8291 1.2615
H -2.6385 -0.1773 1.7602
H -1.2123 -0.7203 -1.7693

## OCOCC(F)F

conformer	shape	energy above the lowest (kJ/mol)
1	H8-O1-C2-O3 -65°; O1-C2-O3-C4 -69°; C2-O3-C4-C5 -97°; O3-C4-C5-F6 67°	0.00
2	H8-O1-C2-O3 68°; O1-C2-O3-C4 67°; C2-O3-C4-C5 175°; O3-C4-C5-F6 -69°	0.30
3	H8-O1-C2-O3 -66°; O1-C2-O3-C4 -72°; C2-O3-C4-C5 81°; O3-C4-C5-F6 173°	0.77
4	H8-O1-C2-O3 76°; O1-C2-O3-C4 -90°; C2-O3-C4-C5 82°; O3-C4-C5-F6 -76°	3.15
5	H8-O1-C2-O3 -91°; O1-C2-O3-C4 50°; C2-O3-C4-C5 66°; O3-C4-C5-F6 -75°	7.74

13
OCOCC(F)F conformer 1, 0.00 kJ/mol
O 2.1059 -0.9959 -0.1563
C 1.4886 0.1457 0.3639
O 0.2378 -0.1405 0.9410
C -0.7547 -0.5003 0.0024
C -1.6046 0.6978 -0.3375
F -0.8708 1.6211 -1.0146
F -2.6155 0.3074 -1.1549
H 2.2974 -1.5876 0.5748
H 1.3895 0.8368 -0.4701
H 2.0707 0.5937 1.1670
H -0.3218 -0.9108 -0.9105
H -1.3942 -1.2543 0.4573
H -2.0284 1.1868 0.5377

13
OCOCC(F)F conformer 2, 0.30 kJ/mol
O 1.2926 -0.2754 1.9657
C -0.0817 -0.2329 1.7064
O -0.3906 0.4248 0.5102
C 0.0719 -0.2669 -0.6280
C -0.4340 0.4763 -1.8335
F -1.7778 0.3479 -1.9399
F 0.1150 -0.0759 -2.9469
H 1.5875 0.6183 2.1540
H -0.6254 0.3070 2.4790
H -0.4052 -1.2738 1.6652
H 1.1616 -0.2989 -0.6618
H -0.3182 -1.2886 -0.6563
H -0.1957 1.5381 -1.8141

13
OCOCC(F)F conformer 3, 0.77 kJ/mol
O 1.7242 0.1000 -0.7716
C 1.3291 -0.8956 0.1336
O -0.0439 -1.1557 0.1026
C -0.8456 -0.1381 0.6561
C -1.0966 1.0193 -0.2882
F -1.9934 1.8476 0.3141
F -1.6649 0.5676 -1.4328
H 1.5779 -0.2342 -1.6599
H 1.8076 -1.8482 -0.0857
H 1.6313 -0.5317 1.1171
H -1.8114 -0.5815 0.8895
H -0.4017 0.2579 1.5742
H -0.2126 1.5925 -0.5491

13
OCOCC(F)F conformer 4, 3.15 kJ/mol
O -0.5098 -0.0450 2.0452
C 0.6799 0.3630 1.4497
O 0.5018 1.0821 0.2489
C 0.4620 0.3196 -0.9283
C -0.8954 -0.2874 -1.1977
F -1.1055 -1.3705 -0.3842
F -0.9271 -0.7523 -2.4686
H -0.8594 -0.7919 1.5541
H 1.1435 1.0582 2.1409
H 1.3421 -0.4875 1.2576
H 0.6853 0.9928 -1.7535
H 1.2019 -0.4869 -0.9203
H -1.7193 0.4057 -1.0440

## OCOCC1CC1

conformer	shape	energy above the lowest (kJ/mol)
1	H8-O1-C2-O3 64°; O1-C2-O3-C4 69°; C2-O3-C4-C5 178°; O3-C4-C5-C6 155°	0.00
2	H8-O1-C2-O3 -64°; O1-C2-O3-C4 -62°; C2-O3-C4-C5 -63°; O3-C4-C5-C6 161°	0.15
3	H8-O1-C2-O3 65°; O1-C2-O3-C4 69°; C2-O3-C4-C5 -179°; O3-C4-C5-C6 -83°	0.78
4	H8-O1-C2-O3 66°; O1-C2-O3-C4 69°; C2-O3-C4-C5 178°; O3-C4-C5-C6 36°	2.79
5	H8-O1-C2-O3 63°; O1-C2-O3-C4 70°; C2-O3-C4-C5 81°; O3-C4-C5-C6 148°	3.77

17
OCOCC1CC1 conformer 1, 0.00 kJ/mol
O -1.3657 -2.2903 1.2817
C -0.6973 -2.4076 0.0520
O -0.4916 -1.1814 -0.5767
C 0.4575 -0.3673 0.1029
C 0.6450 0.8991 -0.6628
C 1.1065 2.1162 0.0871
C -0.3049 2.0342 -0.4238
H -2.2429 -1.9451 1.1012
H 0.2528 -2.8923 0.2866
H -1.2667 -3.0095 -0.6549
H 0.1055 -0.1447 1.1138
H 1.4014 -0.9184 0.1870
H 1.0156 0.7767 -1.6707
H 1.2624 2.0167 1.1513
H 1.7897 2.7861 -0.4106
H -1.0907 1.8733 0.2994
H -0.5764 2.6544 -1.2633

17
OCOCC1CC1 conformer 2, 0.15 kJ/mol
O -0.5973 -2.2835 -0.7131
C -1.4548 -1.4095 -0.0239
O -1.6622 -0.2034 -0.6976
C -0.4849 0.5793 -0.8820
C 0.1535 1.0344 0.3959
C 1.5878 1.4797 0.3281
C 1.2346 0.1982 1.0249
H -1.0276 -2.5240 -1.5369
H -2.4480 -1.8391 0.0996
H -0.9864 -1.2517 0.9458
H -0.8169 1.4350 -1.4672
H 0.2471 0.0213 -1.4728
H -0.4952 1.5828 1.0657
H 2.0824 1.4088 -0.6298
H 1.8839 2.3236 0.9308
H 1.4879 -0.7288 0.5305
H 1.2962 0.1769 2.1022

17
OCOCC1CC1 conformer 3, 0.78 kJ/mol
O 1.2095 0.0658 2.9350
C 0.0535 -0.5335 2.4095
O -0.4250 0.1026 1.2657
C 0.4374 -0.0552 0.1446
C -0.1483 0.6686 -1.0216
C -1.2040 -0.0133 -1.8380
C 0.1787 0.1698 -2.4002
H 0.9727 0.9490 3.2258
H 0.3387 -1.5656 2.1939
H -0.7681 -0.5091 3.1244
H 1.4308 0.3275 0.3873
H 0.5326 -1.1227 -0.0909
H -0.2401 1.7384 -0.8977
H -1.4944 -1.0072 -1.5314
H -2.0007 0.5885 -2.2461
H 0.8097 -0.7034 -2.4785
H 0.3171 0.9000 -3.1818

17
OCOCC1CC1 conformer 4, 2.79 kJ/mol
O -2.8277 -0.2709 -0.9286
C -1.7948 0.6203 -1.2564
O -0.6972 0.5285 -0.4020
C 0.0162 -0.6910 -0.5479
C 1.1984 -0.6900 0.3778
C 1.1043 -0.0616 1.7357
C 1.9471 0.5774 0.6615
H -3.1769 -0.0125 -0.0728
H -1.5131 0.3701 -2.2811
H -2.1268 1.6560 -1.1957
H -0.6418 -1.5337 -0.3246
H 0.3503 -0.7858 -1.5882
H 1.7901 -1.5929 0.3067
H 0.1785 0.4326 1.9853
H 1.6091 -0.5501 2.5550
H 1.5639 1.4830 0.2180
H 3.0203 0.5206 0.7572

## OCOCO

conformer	shape	energy above the lowest (kJ/mol)
1	H6-O1-C2-O3 -63°; O1-C2-O3-C4 82°; C2-O3-C4-O5 -67°; O3-C4-O5-H11 -66°; hydrogen bond O1-H···O5 2.23 Å	0.00
2	H6-O1-C2-O3 -65°; O1-C2-O3-C4 -74°; C2-O3-C4-O5 -74°; O3-C4-O5-H11 -64°	0.41
3	H6-O1-C2-O3 66°; O1-C2-O3-C4 59°; C2-O3-C4-O5 58°; O3-C4-O5-H11 -94°	7.14
4	H6-O1-C2-O3 57°; O1-C2-O3-C4 -169°; C2-O3-C4-O5 -68°; O3-C4-O5-H11 -65°	10.72
5	H6-O1-C2-O3 -63°; O1-C2-O3-C4 -167°; C2-O3-C4-O5 -71°; O3-C4-O5-H11 88°	21.25

11
OCOCO conformer 1, 0.00 kJ/mol
O -1.6553 0.3244 -0.7659
C -0.9888 -0.7849 -0.2488
O 0.3994 -0.7733 -0.4998
C 1.1125 0.0153 0.4020
O 0.8173 1.3892 0.2851
H -1.3091 1.0979 -0.3121
H -1.1444 -0.8703 0.8328
H -1.3873 -1.6550 -0.7588
H 0.8577 -0.2429 1.4312
H 2.1646 -0.1820 0.2077
H 1.1335 1.6816 -0.5735

11
OCOCO conformer 2, 0.41 kJ/mol
O -1.2395 -0.1087 -1.5156
C -1.1660 -0.0057 -0.1215
O -0.0650 0.7619 0.2983
C 1.1596 0.0856 0.1530
O 1.3274 -0.9181 1.1140
H -1.3960 0.7705 -1.8673
H -2.0404 0.4913 0.2940
H -1.0912 -1.0250 0.2512
H 1.2140 -0.4110 -0.8134
H 1.9252 0.8551 0.2327
H 1.3719 -0.4958 1.9747

11
OCOCO conformer 3, 7.14 kJ/mol
O -0.1848 -0.7024 1.5478
C 0.5418 0.3550 0.9764
O 0.9613 0.0862 -0.3315
C -0.0930 -0.1905 -1.2264
O -1.0238 0.8505 -1.3145
H 0.4095 -1.4490 1.6498
H -0.1231 1.2162 1.0029
H 1.4540 0.5675 1.5301
H 0.3832 -0.2916 -2.1953
H -0.5873 -1.1191 -0.9399
H -1.7379 0.6771 -0.6994

11
OCOCO conformer 4, 10.72 kJ/mol
O 1.3239 1.4398 1.2723
C 0.3609 0.5116 0.9153
O 0.4620 0.2658 -0.4757
C -0.6182 -0.4604 -0.9807
O -0.6613 -1.7786 -0.5060
H 1.1888 2.2239 0.7354
H 0.5657 -0.3911 1.4861
H -0.6568 0.8624 1.1303
H -1.5666 -0.0136 -0.6756
H -0.5132 -0.4238 -2.0636
H 0.1147 -2.2358 -0.8378

## OCOCS

conformer	shape	energy above the lowest (kJ/mol)
1	H6-O1-C2-O3 66°; O1-C2-O3-C4 66°; C2-O3-C4-S5 72°; O3-C4-S5-H11 68°	0.00
2	H6-O1-C2-O3 66°; O1-C2-O3-C4 61°; C2-O3-C4-S5 66°; O3-C4-S5-H11 -91°	2.00
3	H6-O1-C2-O3 -66°; O1-C2-O3-C4 93°; C2-O3-C4-S5 -64°; O3-C4-S5-H11 -65°	4.21
4	H6-O1-C2-O3 65°; O1-C2-O3-C4 68°; C2-O3-C4-S5 -178°; O3-C4-S5-H11 -69°	9.12
5	H6-O1-C2-O3 67°; O1-C2-O3-C4 68°; C2-O3-C4-S5 174°; O3-C4-S5-H11 75°	10.24

11
OCOCS conformer 1, 0.00 kJ/mol
O -0.6402 1.6118 0.9516
C 0.5194 0.8765 0.6776
O 0.2776 -0.5056 0.6142
C -0.5362 -0.8854 -0.4689
S 0.2734 -0.7876 -2.0901
H -0.9284 1.3903 1.8398
H 1.2715 0.9958 1.4547
H 0.8898 1.2457 -0.2778
H -1.4141 -0.2446 -0.5467
H -0.8442 -1.9070 -0.2795
H 1.1315 -1.7899 -1.8748

11
OCOCS conformer 2, 2.00 kJ/mol
O -1.5279 -0.8453 0.1427
C -0.7760 0.0683 0.8938
O 0.5993 -0.1953 0.8545
C 1.1652 -0.1252 -0.4331
S 1.1519 1.5220 -1.1966
H -1.4509 -1.7065 0.5601
H -1.0368 0.0422 1.9499
H -0.9918 1.0489 0.4721
H 2.2100 -0.3902 -0.3118
H 0.6835 -0.8219 -1.1144
H -0.0263 1.4030 -1.8171

11
OCOCS conformer 3, 4.21 kJ/mol
O 0.0143 0.3027 -1.9067
C 0.7102 0.7773 -0.7997
O -0.1074 0.9469 0.3401
C -0.1405 -0.1500 1.2010
S -0.8690 -1.6772 0.5134
H -0.2760 -0.5918 -1.7023
H 1.0765 1.7632 -1.0646
H 1.5463 0.1185 -0.5381
H 0.8640 -0.4515 1.5095
H -0.7109 0.1522 2.0723
H -2.1074 -1.1902 0.3753

11
OCOCS conformer 4, 9.12 kJ/mol
O -1.5217 -0.1108 -1.3381
C -0.7227 -0.9523 -0.5541
O 0.5205 -0.3875 -0.2411
C 0.3987 0.7172 0.6347
S 2.0042 1.4379 0.9625
H -1.0876 -0.0029 -2.1874
H -0.4911 -1.8847 -1.0658
H -1.3024 -1.1469 0.3500
H -0.0731 0.4031 1.5676
H -0.2002 1.5094 0.1853
H 2.4755 0.4176 1.6863

## OCOCc1ccncc1

conformer	shape	energy above the lowest (kJ/mol)
1	H11-O1-C2-O3 -65°; O1-C2-O3-C4 -66°; C2-O3-C4-C5 -70°; O3-C4-C5-C6 131°	0.00
2	H11-O1-C2-O3 66°; O1-C2-O3-C4 67°; C2-O3-C4-C5 178°; O3-C4-C5-C6 -16°	0.41
3	H11-O1-C2-O3 -61°; O1-C2-O3-C4 -60°; C2-O3-C4-C5 93°; O3-C4-C5-C6 -148°	4.01
4	H11-O1-C2-O3 -96°; O1-C2-O3-C4 62°; C2-O3-C4-C5 64°; O3-C4-C5-C6 41°	8.73
5	H11-O1-C2-O3 -72°; O1-C2-O3-C4 85°; C2-O3-C4-C5 -74°; O3-C4-C5-C6 135°	8.84

19
OCOCc1ccncc1 conformer 1, 0.00 kJ/mol
O -1.2366 1.8550 -2.1874
C -1.7396 1.0397 -1.1651
O -1.3882 1.4947 0.1133
C 0.0092 1.4170 0.3633
C 0.4891 -0.0027 0.5109
C 1.6014 -0.4684 -0.1768
C 2.0127 -1.7845 0.0125
N 1.3936 -2.6449 0.8211
C 0.3185 -2.1890 1.4739
C -0.1675 -0.8950 1.3549
H -1.6602 2.7132 -2.1153
H -2.8277 1.0111 -1.1684
H -1.3319 0.0466 -1.3559
H 0.5653 1.9191 -0.4298
H 0.1651 1.9618 1.2927
H 2.1409 0.1772 -0.8568
H 2.8767 -2.1662 -0.5160
H -0.1741 -2.8985 2.1259
H -1.0466 -0.5862 1.9028

19
OCOCc1ccncc1 conformer 2, 0.41 kJ/mol
O -3.3200 -1.2214 0.5290
C -2.1256 -1.8871 0.8315
O -1.0134 -1.3311 0.1928
C -0.7123 -0.0303 0.6600
C 0.5191 0.4832 -0.0251
C 1.3900 -0.3517 -0.7124
C 2.5245 0.2010 -1.2978
N 2.8411 1.4958 -1.2418
C 1.9934 2.2889 -0.5799
C 0.8341 1.8377 0.0343
H -3.5038 -1.3549 -0.4038
H -2.0223 -1.8217 1.9163
H -2.1513 -2.9279 0.5128
H -0.5437 -0.0626 1.7436
H -1.5502 0.6453 0.4765
H 1.1857 -1.4078 -0.7955
H 3.2143 -0.4316 -1.8417
H 2.2548 3.3386 -0.5439
H 0.1857 2.5376 0.5450

19
OCOCc1ccncc1 conformer 3, 4.01 kJ/mol
O 0.5798 -1.9868 -1.2388
C -0.4961 -1.6291 -2.0570
O -0.9621 -0.3284 -1.8286
C -1.4098 -0.1188 -0.5001
C -0.3381 0.4353 0.4015
C -0.3012 0.1202 1.7538
C 0.6814 0.6903 2.5545
N 1.6113 1.5344 2.1026
C 1.5667 1.8301 0.8003
C 0.6240 1.3167 -0.0808
H 1.3103 -1.3907 -1.4222
H -0.2369 -1.6548 -3.1147
H -1.2762 -2.3604 -1.8377
H -2.2281 0.5988 -0.5659
H -1.8043 -1.0474 -0.0788
H -1.0150 -0.5705 2.1824
H 0.7293 0.4517 3.6093
H 2.3250 2.5163 0.4452
H 0.6403 1.5934 -1.1252

19
OCOCc1ccncc1 conformer 4, 8.73 kJ/mol
O -2.5789 0.9099 1.3422
C -2.2553 -0.3097 0.7307
O -2.0619 -0.1966 -0.6549
C -0.9963 0.6596 -1.0175
C 0.3517 0.1650 -0.5568
C 0.6921 -1.1825 -0.6435
C 1.9523 -1.5859 -0.2253
N 2.8800 -0.7532 0.2598
C 2.5456 0.5349 0.3384
C 1.3059 1.0364 -0.0472
H -1.7814 1.3017 1.7003
H -1.3711 -0.7458 1.2042
H -3.1092 -0.9695 0.8411
H -1.0208 0.7023 -2.1054
H -1.1710 1.6706 -0.6416
H -0.0188 -1.9026 -1.0237
H 2.2373 -2.6285 -0.2820
H 3.3029 1.1999 0.7337
H 1.0968 2.0939 0.0476